A distorted molecule, computed positions (Å) and forces (eV/Å, ±0.009). Atoms in the order of the SMILES, hydrogens last

C/C=N/C(=O)CS

Energy above the relaxed shape: 0.99 eV

C1: at (2.51, 0.18, -0.58); force (1.23, 2.33, 2.37)
C2: at (1.18, -0.29, -0.12); force (0.16, 0.19, 0.26)
N3: at (0.13, -0.14, -0.82); force (0.03, 0.09, -0.07)
C4: at (-1.08, -0.65, -0.32); force (0.00, -0.06, -0.01)
O5: at (-1.29, -1.84, -0.18); force (0.00, 0.01, 0.00)
C6: at (-2.11, 0.40, -0.01); force (0.01, 0.04, -0.02)
S7: at (-1.80, 1.08, 1.64); force (0.00, -0.01, 0.02)
H8: at (2.43, 0.64, -1.56); force (0.09, 0.22, 0.15)
H9: at (3.20, -0.66, -0.61); force (0.15, 0.19, 0.22)
H10: at (3.04, 1.12, 0.35); force (-1.68, -2.97, -2.91)
H11: at (1.12, -0.78, 0.86); force (0.02, -0.01, -0.01)
H12: at (-3.11, -0.03, -0.06); force (-0.01, -0.01, 0.00)
H13: at (-2.03, 1.24, -0.70); force (0.00, -0.01, 0.01)
H14: at (-2.06, -0.05, 2.31); force (0.00, 0.01, -0.01)